**Deprotonation enthalpies, computed (gas phase, 298.15 K, from a machine-learned potential, ±2 kJ/mol)**

NCc1c[nH]c(O)n1

| ion formed | atom | deprotonation enthalpy (kJ/mol) |
| --- | --- | --- |
| NCc1c[nH]c([O-])n1 | O | 1428 |
| NCc1c[n-]c(O)n1 | N | 1444 |
| [NH-]Cc1c[nH]c(O)n1 | N | 1655 |

COCC(O)(C#N)C[Si](C)(C)C

| ion formed | atom | deprotonation enthalpy (kJ/mol) |
| --- | --- | --- |
| COCC([O-])(C#N)C[Si](C)(C)C | O | 1460 |

CC(=O)OCNC(=O)NCN(C)C

| ion formed | atom | deprotonation enthalpy (kJ/mol) |
| --- | --- | --- |
| CC(=O)OCNC(=O)[N-]CN(C)C | N | 1468 |
| CC(=O)OC[N-]C(=O)NCN(C)C | N | 1469 |
| [CH2-]C(=O)OCNC(=O)NCN(C)C | C | 1509 |

Cc1ccc(C(F)(F)F)[nH]1

| ion formed | atom | deprotonation enthalpy (kJ/mol) |
| --- | --- | --- |
| Cc1ccc(C(F)(F)F)[n-]1 | N | 1442 |

NC(=O)c1cncc(C2CC2)c1

| ion formed | atom | deprotonation enthalpy (kJ/mol) |
| --- | --- | --- |
| [NH-]C(=O)c1cncc(C2CC2)c1 | N | 1466 |

NCc1ccc2nc(C(=O)O)[nH]c2c1

| ion formed | atom | deprotonation enthalpy (kJ/mol) |
| --- | --- | --- |
| NCc1ccc2nc(C(=O)O)[n-]c2c1 | N | 1374 |
| NCc1ccc2nc(C(=O)[O-])[nH]c2c1 | O | 1392 |
| [NH-]Cc1ccc2nc(C(=O)O)[nH]c2c1 | N | 1594 |